Bond dissociation enthalpy by substituent (computed, isolated molecules, 298.15 K, machine-learned potential, ±0.03 eV)

{"substituent": "tert-butyl", "molecule": "CC(=O)c1cc2ccc(C(C)(C)C)cc2o1", "product": "CC(=O)c1cc2[c]cc(C(C)(C)C)cc2o1 + [H]", "bond_dissociation_enthalpy_ev": 4.919}
{"substituent": "hydroxymethyl", "molecule": "CC(=O)c1cc2ccc(CO)cc2o1", "product": "CC(=O)c1cc2[c]cc(CO)cc2o1 + [H]", "bond_dissociation_enthalpy_ev": 4.928}
{"substituent": "methylthio", "molecule": "CSc1ccc2cc(C(C)=O)oc2c1", "product": "CSc1c[c]c2cc(C(C)=O)oc2c1 + [H]", "bond_dissociation_enthalpy_ev": 4.932}
{"substituent": "mercapto", "molecule": "CC(=O)c1cc2ccc(S)cc2o1", "product": "CC(=O)c1cc2[c]cc(S)cc2o1 + [H]", "bond_dissociation_enthalpy_ev": 4.932}
{"substituent": "hydroxy", "molecule": "CC(=O)c1cc2ccc(O)cc2o1", "product": "CC(=O)c1cc2[c]cc(O)cc2o1 + [H]", "bond_dissociation_enthalpy_ev": 4.936}
{"substituent": "acetamido", "molecule": "CC(=O)Nc1ccc2cc(C(C)=O)oc2c1", "product": "CC(=O)Nc1c[c]c2cc(C(C)=O)oc2c1 + [H]", "bond_dissociation_enthalpy_ev": 4.938}
{"substituent": "formyl", "molecule": "CC(=O)c1cc2ccc(C=O)cc2o1", "product": "CC(=O)c1cc2[c]cc(C=O)cc2o1 + [H]", "bond_dissociation_enthalpy_ev": 4.940}
{"substituent": "ethynyl", "molecule": "C#Cc1ccc2cc(C(C)=O)oc2c1", "product": "C#Cc1c[c]c2cc(C(C)=O)oc2c1 + [H]", "bond_dissociation_enthalpy_ev": 4.943}
{"substituent": "chloro", "molecule": "CC(=O)c1cc2ccc(Cl)cc2o1", "product": "CC(=O)c1cc2[c]cc(Cl)cc2o1 + [H]", "bond_dissociation_enthalpy_ev": 4.943}
{"substituent": "carboxy", "molecule": "CC(=O)c1cc2ccc(C(=O)O)cc2o1", "product": "CC(=O)c1cc2[c]cc(C(=O)O)cc2o1 + [H]", "bond_dissociation_enthalpy_ev": 4.950}
{"substituent": "trifluoromethyl", "molecule": "CC(=O)c1cc2ccc(C(F)(F)F)cc2o1", "product": "CC(=O)c1cc2[c]cc(C(F)(F)F)cc2o1 + [H]", "bond_dissociation_enthalpy_ev": 4.959}
{"substituent": "nitro", "molecule": "CC(=O)c1cc2ccc([N+](=O)[O-])cc2o1", "product": "CC(=O)c1cc2[c]cc([N+](=O)[O-])cc2o1 + [H]", "bond_dissociation_enthalpy_ev": 4.966}